# Calculated acidities of Oc1cocc1Br (isolated molecules, 298.15 K, ±1.8 kJ/mol)

ion formed: atom; deprotonation enthalpy (kJ/mol)
[O-]c1cocc1Br: O; 1449.7